Isomers of C7H13NO, computed (gas phase, 298.15 K, ±0.008 eV):

isomer	enthalpy above the lowest of these (eV)
C1CC[C@H]2ONC[C@H]2C1	0.000
C1CC[C@H]2ONC[C@@H]2C1	0.097